Computed conformers (isolated molecules, atoms numbered as in the SMILES, hydrogens last, from a machine-learned potential, ±0.004 eV):

O=S(=O)(N[C@@H]1CCS[C@@H]1O)[C@H]1CN1:

conformer,shape,energy above the lowest (eV)
1,O1-S2-N4-C5 -159°; S2-N4-C5-C6 -158°; S8-C9-O10-H21 51°; O1-S2-C11-C12 89°,0.000
2,O1-S2-N4-C5 53°; S2-N4-C5-C6 -143°; S8-C9-O10-H21 45°; O1-S2-C11-C12 103°,0.005
3,O1-S2-N4-C5 11°; S2-N4-C5-C6 -79°; S8-C9-O10-H21 9°; O1-S2-C11-C12 94°,0.018
4,O1-S2-N4-C5 151°; S2-N4-C5-C6 -80°; S8-C9-O10-H21 20°; O1-S2-C11-C12 -162°,0.026

O=S(=O)(N[C@@H]1CCS[C@H]1O)[C@@H]1CN1:

conformer,shape,energy above the lowest (eV)
1,O1-S2-N4-C5 43°; S2-N4-C5-C6 -150°; S8-C9-O10-H21 -52°; O1-S2-C11-C12 37°,0.000
2,O1-S2-N4-C5 20°; S2-N4-C5-C6 -80°; S8-C9-O10-H21 -43°; O1-S2-C11-C12 41°,0.023
3,O1-S2-N4-C5 -20°; S2-N4-C5-C6 -157°; S8-C9-O10-H21 -52°; O1-S2-C11-C12 -95°,0.039
4,O1-S2-N4-C5 -22°; S2-N4-C5-C6 -160°; S8-C9-O10-H21 -53°; O1-S2-C11-C12 31°,0.040
5,O1-S2-N4-C5 167°; S2-N4-C5-C6 -180°; S8-C9-O10-H21 -154°; O1-S2-C11-C12 36°; hydrogen bond O10-H···O3 2.02 Å,0.144

O=S(=O)(N[C@@H]1CCS[C@H]1O)[C@H]1CN1:

conformer,shape,energy above the lowest (eV)
1,O1-S2-N4-C5 -175°; S2-N4-C5-C6 -142°; S8-C9-O10-H21 -46°; O1-S2-C11-C12 -32°,0.000
2,O1-S2-N4-C5 -4°; S2-N4-C5-C6 -157°; S8-C9-O10-H21 -50°; O1-S2-C11-C12 -163°,0.066
3,O1-S2-N4-C5 -173°; S2-N4-C5-C6 -150°; S8-C9-O10-H21 -50°; O1-S2-C11-C12 -34°,0.093
4,O1-S2-N4-C5 14°; S2-N4-C5-C6 -153°; S8-C9-O10-H21 62°; O1-S2-C11-C12 93°,0.097
5,O1-S2-N4-C5 -163°; S2-N4-C5-C6 -164°; S8-C9-O10-H21 -171°; O1-S2-C11-C12 91°; hydrogen bond O10-H···O3 1.99 Å,0.116

COCC(=O)O/N=C/CO:

conformer,shape,energy above the lowest (eV)
1,C1-O2-C3-C4 74°; O2-C3-C4-O5 1°; C3-C4-O6-N7 -177°; C4-O6-N7-C8 -176°; N7-C8-C9-O10 0°; hydrogen bond O10-H···N7 2.08 Å,0.000
2,C1-O2-C3-C4 -72°; O2-C3-C4-O5 161°; C3-C4-O6-N7 179°; C4-O6-N7-C8 173°; N7-C8-C9-O10 -1°; hydrogen bond O10-H···N7 2.08 Å,0.026
3,C1-O2-C3-C4 -74°; O2-C3-C4-O5 4°; C3-C4-O6-N7 -179°; C4-O6-N7-C8 -179°; N7-C8-C9-O10 119°,0.038
4,C1-O2-C3-C4 -76°; O2-C3-C4-O5 2°; C3-C4-O6-N7 2°; C4-O6-N7-C8 179°; N7-C8-C9-O10 121°,0.039
5,C1-O2-C3-C4 75°; O2-C3-C4-O5 -1°; C3-C4-O6-N7 -2°; C4-O6-N7-C8 180°; N7-C8-C9-O10 121°,0.041

19
COCC(=O)O/N=C/CO conformer 1, 0.000 eV
C -0.892 2.090 2.967
O -1.920 1.685 2.079
C -1.462 1.480 0.783
C -0.653 0.201 0.634
O -0.411 -0.598 1.482
O -0.245 0.125 -0.674
N 0.467 -1.061 -0.945
C 0.889 -1.052 -2.143
C 1.658 -2.242 -2.615
O 1.808 -3.237 -1.639
H -1.365 2.279 3.925
H -0.139 1.311 3.082
H -0.419 3.010 2.610
H -0.850 2.315 0.423
H -2.330 1.400 0.131
H 0.707 -0.221 -2.818
H 2.641 -1.901 -2.954
H 1.145 -2.653 -3.490
H 1.370 -2.932 -0.837

19
COCC(=O)O/N=C/CO conformer 2, 0.026 eV
C -0.516 -1.829 2.327
O -0.129 -0.523 2.707
C -1.044 0.441 2.282
C -1.058 0.731 0.789
O -1.968 1.256 0.223
O 0.123 0.358 0.218
N 0.140 0.599 -1.172
C 1.299 0.367 -1.635
C 1.510 0.557 -3.100
O 0.355 0.958 -3.787
H -1.495 -2.081 2.745
H -0.554 -1.933 1.240
H 0.231 -2.509 2.724
H -0.787 1.376 2.780
H -2.072 0.183 2.552
H 2.122 0.047 -1.003
H 1.879 -0.384 -3.519
H 2.306 1.297 -3.234
H -0.343 1.088 -3.136

19
COCC(=O)O/N=C/CO conformer 3, 0.038 eV
C 1.953 0.701 -3.215
O 0.793 1.464 -2.934
C 0.505 1.532 -1.576
C -0.072 0.240 -1.020
O -0.230 -0.784 -1.606
O -0.382 0.467 0.295
N -0.911 -0.679 0.936
C -1.199 -0.386 2.141
C -1.750 -1.471 3.009
O -0.897 -1.713 4.115
H 1.815 -0.345 -2.942
H 2.124 0.776 -4.284
H 2.818 1.109 -2.683
H -0.233 2.319 -1.429
H 1.389 1.791 -0.979
H -1.024 0.604 2.553
H -1.910 -2.365 2.406
H -2.703 -1.159 3.431
H -0.085 -2.102 3.782

19
COCC(=O)O/N=C/CO conformer 4, 0.039 eV
C 2.596 -1.467 2.142
O 1.952 -1.961 0.982
C 1.068 -1.046 0.419
C -0.225 -0.947 1.216
O -0.459 -1.538 2.224
O -1.193 -0.101 0.733
N -0.832 0.520 -0.483
C -1.779 1.275 -0.873
C -1.611 2.021 -2.157
O -2.632 1.679 -3.078
H 1.880 -1.272 2.941
H 3.294 -2.234 2.463
H 3.149 -0.551 1.911
H 1.506 -0.046 0.333
H 0.833 -1.380 -0.589
H -2.706 1.360 -0.312
H -1.721 3.089 -1.978
H -0.613 1.835 -2.556
H -2.507 0.764 -3.339

COCC(=O)O/N=C\CO:

conformer,shape,energy above the lowest (eV)
1,C1-O2-C3-C4 77°; O2-C3-C4-O5 -4°; C3-C4-O6-N7 2°; C4-O6-N7-C8 -178°; N7-C8-C9-O10 -61°,0.000
2,C1-O2-C3-C4 75°; O2-C3-C4-O5 -1°; C3-C4-O6-N7 -3°; C4-O6-N7-C8 179°; N7-C8-C9-O10 61°,0.001
3,C1-O2-C3-C4 73°; O2-C3-C4-O5 12°; C3-C4-O6-N7 -165°; C4-O6-N7-C8 -77°; N7-C8-C9-O10 107°; hydrogen bond O10-H···O5 2.03 Å,0.021
4,C1-O2-C3-C4 77°; O2-C3-C4-O5 -3°; C3-C4-O6-N7 1°; C4-O6-N7-C8 -178°; N7-C8-C9-O10 -175°,0.023
5,C1-O2-C3-C4 -80°; O2-C3-C4-O5 173°; C3-C4-O6-N7 -172°; C4-O6-N7-C8 -176°; N7-C8-C9-O10 -58°,0.030

19
COCC(=O)O/N=C\CO conformer 1, 0.000 eV
C 2.989 -0.071 1.899
O 2.413 1.074 1.295
C 1.470 0.762 0.322
C 0.151 0.322 0.937
O -0.063 0.184 2.102
O -0.886 0.066 0.070
N -0.523 0.221 -1.296
C -1.544 0.016 -2.031
C -2.927 -0.336 -1.548
O -2.962 -1.546 -0.825
H 3.757 0.287 2.576
H 3.448 -0.712 1.141
H 2.248 -0.639 2.461
H 1.817 -0.020 -0.361
H 1.291 1.653 -0.275
H -1.335 0.119 -3.089
H -3.581 -0.469 -2.405
H -3.308 0.500 -0.954
H -2.455 -1.411 -0.020

19
COCC(=O)O/N=C\CO conformer 2, 0.001 eV
C -0.522 1.823 -2.988
O 0.234 0.632 -2.865
C 0.582 0.341 -1.549
C -0.602 -0.195 -0.760
O -1.709 -0.342 -1.178
O -0.375 -0.531 0.555
N 0.984 -0.383 0.945
C 1.104 -0.687 2.177
C -0.010 -1.132 3.089
O -0.621 -2.328 2.660
H -1.484 1.736 -2.483
H -0.687 1.979 -4.049
H 0.033 2.673 -2.580
H 0.990 1.210 -1.024
H 1.360 -0.419 -1.564
H 2.119 -0.594 2.543
H 0.394 -1.328 4.078
H -0.735 -0.317 3.171
H -1.054 -2.140 1.822

19
COCC(=O)O/N=C\CO conformer 3, 0.021 eV
C -0.920 -1.762 -1.919
O -2.024 -0.972 -1.518
C -1.964 -0.611 -0.177
C -0.910 0.445 0.108
O -0.321 1.093 -0.715
O -0.746 0.544 1.442
N -0.040 1.729 1.881
C 1.219 1.648 1.705
C 2.033 0.578 1.037
O 2.490 1.051 -0.212
H 0.017 -1.209 -1.837
H -1.086 -2.028 -2.958
H -0.860 -2.674 -1.318
H -2.927 -0.182 0.096
H -1.780 -1.469 0.478
H 1.740 2.536 2.048
H 2.916 0.379 1.640
H 1.463 -0.347 0.947
H 1.700 1.248 -0.729

19
COCC(=O)O/N=C\CO conformer 4, 0.023 eV
C -0.617 -1.234 3.422
O -1.311 -0.183 2.777
C -0.659 0.281 1.638
C -0.840 -0.666 0.462
O -1.410 -1.713 0.499
O -0.309 -0.275 -0.743
N 0.366 0.971 -0.674
C 0.796 1.271 -1.834
C 0.624 0.465 -3.088
O 1.328 1.040 -4.170
H -0.550 -2.116 2.786
H -1.181 -1.478 4.317
H 0.389 -0.909 3.709
H 0.411 0.438 1.807
H -1.085 1.246 1.374
H 1.322 2.216 -1.894
H -0.431 0.454 -3.359
H 0.913 -0.571 -2.906
H 2.244 0.764 -4.123

C#C[C@@]1(N)CCCC[C@H]1C:

conformer,shape,energy above the lowest (eV)
1,C2-C3-N4-H12 -52°; C2 on C3 axial; N4 on C3 equatorial; C10 on C9 equatorial,0.000
2,C2-C3-N4-H12 -173°; C2 on C3 axial; N4 on C3 equatorial; C10 on C9 equatorial,0.069
3,C2-C3-N4-H12 -58°,0.339